# Geometry, computed (isolated molecules, Å, at the energy minimum)

## c1cncc(O[C@@H]2CCCS[C@@H]3CCC[C@@H]23)c1, C14H19NOS

Rotational constants (GHz): 0.811, 0.251, 0.204

36
c1cncc(O[C@@H]2CCCS[C@@H]3CCC[C@@H]23)c1
C 2.444 3.927 -1.198
C 1.341 4.367 -1.927
N 0.192 3.699 -1.973
C 0.100 2.553 -1.288
C 1.153 2.031 -0.535
O 1.120 0.867 0.159
C -0.098 0.110 0.161
C -1.126 0.780 1.077
C -2.594 0.593 0.702
C -3.040 -0.835 0.381
S -2.313 -2.142 1.399
C -0.780 -2.346 0.473
C -0.035 -3.627 0.838
C 1.382 -3.415 0.258
C 1.469 -1.916 -0.106
C 0.297 -1.275 0.639
C 2.350 2.744 -0.491
H 3.357 4.505 -1.189
H 1.383 5.289 -2.491
H -0.853 2.047 -1.347
H -0.465 0.040 -0.872
H -0.960 0.410 2.090
H -0.920 1.851 1.098
H -2.836 1.216 -0.163
H -3.194 0.972 1.531
H -4.120 -0.920 0.497
H -2.815 -1.091 -0.656
H -1.061 -2.389 -0.586
H 0.004 -3.720 1.925
H -0.533 -4.513 0.450
H 1.548 -4.040 -0.618
H 2.142 -3.684 0.989
H 2.422 -1.466 0.157
H 1.328 -1.773 -1.180
H 0.542 -1.204 1.704
H 3.173 2.354 0.091

## c1cncc(O[C@@H]2CCCS[C@H]3CCC[C@@H]32)c1, C14H19NOS

Rotational constants (GHz): 0.790, 0.273, 0.238

36
c1cncc(O[C@@H]2CCCS[C@H]3CCC[C@@H]32)c1
C -4.321 -0.231 -0.270
C -4.466 -0.220 -1.655
N -3.437 -0.101 -2.489
C -2.211 0.016 -1.967
C -1.969 0.021 -0.594
O -0.751 0.153 -0.009
C 0.413 0.221 -0.841
C 0.774 -1.140 -1.449
C 0.428 -2.376 -0.619
C 0.837 -2.369 0.855
S 2.417 -1.578 1.248
C 1.827 0.124 1.337
C 2.844 1.071 1.964
C 2.309 2.475 1.609
C 1.322 2.264 0.436
C 1.529 0.810 0.006
C -3.055 -0.109 0.270
H -5.187 -0.331 0.368
H -5.444 -0.312 -2.109
H -1.405 0.106 -2.680
H 0.218 0.934 -1.650
H 1.848 -1.128 -1.642
H 0.287 -1.255 -2.418
H -0.651 -2.549 -0.658
H 0.896 -3.228 -1.115
H 0.083 -1.865 1.457
H 0.914 -3.392 1.219
H 0.916 0.117 1.942
H 3.818 0.903 1.500
H 2.957 0.911 3.035
H 1.802 2.921 2.463
H 3.121 3.146 1.335
H 0.292 2.395 0.772
H 1.490 2.959 -0.386
H 2.439 0.747 -0.600
H -2.884 -0.106 1.337